**Enthalpies of isomers, calculated (isolated molecules, 298.15 K, machine-learned potential, ±0.9 kcal/mol)**

**C17H23N3O3**

isomer	relative enthalpy (kcal/mol)
C#C[C@H]1C[C@H](NC(=O)[C@@H]2[C@@H](C#N)CC[C@@]2(C)N)[C@H]1[C@@H](C)C(=O)O	0.0
CC(=O)[C@H]1C[C@H](/C=C\c2nc[nH]n2)C[C@H]2C[C@H](C=O)CCO[C@@H]21	1.5
N#C[C@H]1C[C@H](Oc2ccccc2)[C@H](OCN2CCCOC2)CN1	16.0
COc1cc(/C(CC2CCC2)=N/[C@@H]2C[C@@H](C(=O)OC)C2)cnn1	48.8

**C12H23PS**

isomer	relative enthalpy (kcal/mol)
CP(C)[C@H]1SCCC[C@@H]2CCCC[C@H]21	0.0
CP(C)[C@]12CCCCC[C@H]1SCCC2	7.2

**C15H29N3OS**

isomer	relative enthalpy (kcal/mol)
CS[C@H]1CCCCC[C@@H]1CCCN1CNC[C@H]1C(N)=O	0.0
CC[C@H]([C@@H]1C[C@H](S)[C@H]2CCCC[C@H]21)[N@]1[C@@H](NC)[C@H]1NO	60.0